One bond to hydrogen stretched or pressed: computed positions (nm) and forces (kJ/mol/nm, ±9); atoms in the order of the SMILES, hydrogens last

molecule,bond,relaxed length (nm),length (nm),"force on H, away from its neighbour (kJ/mol/nm)",energy above the relaxed shape (kJ/mol)
C=C[C@H](O)C(=O)CCOC,C1–H11,0.1082,0.1190,-2665,15.9

C=C[C@H](O)C(=O)CCOC

22
positions, forces
C 0.1621 -0.1556 0.2305 -862 -1765 -1446
C 0.1880 -0.0340 0.1831 -50 -73 -125
C 0.1657 0.0066 0.0401 8 39 -4
O 0.2822 0.0635 -0.0134 -2 14 -1
C 0.0506 0.1058 0.0301 12 15 -1
O 0.0715 0.2176 -0.0122 -4 -14 -1
C -0.0877 0.0602 0.0691 12 -41 9
C -0.1739 0.0515 -0.0552 -43 1 -3
O -0.1159 -0.0451 -0.1400 16 1 13
C -0.1865 -0.0570 -0.2614 -21 -24 5
H 0.1196 -0.2413 0.1597 950 1924 1580
H 0.1799 -0.1806 0.3341 -40 -79 -39
H 0.2292 0.0433 0.2470 -3 -29 20
H 0.1352 -0.0812 -0.0181 -3 -15 8
H 0.2570 0.1527 -0.0415 -1 -13 5
H -0.1300 0.1337 0.1375 -6 17 9
H -0.0841 -0.0365 0.1188 -1 14 -10
H -0.2764 0.0226 -0.0290 22 6 -2
H -0.1772 0.1489 -0.1052 5 -2 -4
H -0.2898 -0.0885 -0.2435 13 8 -16
H -0.1359 -0.1323 -0.3211 -5 8 3
H -0.1874 0.0378 -0.3159 2 7 -2